# Reaction thermochemistry, calculated (gas phase, 298.15 K, ±0.7 kcal/mol)

reaction	reaction enthalpy (kcal/mol)	Gibbs energy of reaction (kcal/mol)
C=CCCOC(=S)CCCO + hydrogen chloride, Cl = OCCCC(=S)OCCCCCl	-15.2	-3.8
C=CCCOC(=S)CCCO = C=CCCOC(=S)CCC=O + hydrogen, [H][H]	18.3	9.1